Conformers of CC(=O)N[N@@]1C[C@@H]1[C@H]1CO1, computed (gas phase, atoms numbered as in the SMILES, hydrogens last, from a machine-learned potential, ±0.4 kJ/mol)

| conformer | shape | energy above the lowest (kJ/mol) |
| --- | --- | --- |
| 1 | C1-C2-N4-N5 -163°; C2-N4-N5-C6 -141°; C6-C7-C8-C9 -100° | 0.0 |
| 2 | C1-C2-N4-N5 24°; C2-N4-N5-C6 -164°; C6-C7-C8-C9 123° | 3.9 |
| 3 | C1-C2-N4-N5 178°; C2-N4-N5-C6 -34°; C6-C7-C8-C9 -97° | 4.4 |
| 4 | C1-C2-N4-N5 -165°; C2-N4-N5-C6 -137°; C6-C7-C8-C9 0° | 5.9 |
| 5 | C1-C2-N4-N5 -25°; C2-N4-N5-C6 100°; C6-C7-C8-C9 -96° | 7.4 |